# Conformers (calculated, isolated molecules, atoms numbered as in the SMILES, hydrogens last, from a machine-learned potential, ±0.1 kcal/mol)

## c1ccc2c(c1)ccc1c(N[C@@H]3CCCCO3)cccc12

| conformer | shape | energy above the lowest (kcal/mol) |
| --- | --- | --- |
| 1 | C9-C10-N11-C12 -179°; C10-N11-C12-C13 -172°; N11 on C12 equatorial | 0.00 |
| 2 | C9-C10-N11-C12 77°; C10-N11-C12-C13 -171°; N11 on C12 equatorial | 0.82 |
| 3 | C9-C10-N11-C12 -101°; C10-N11-C12-C13 55°; N11 on C12 equatorial | 2.48 |

## Cc1ccc(CC(=O)C[C@@H](O)C(C)C)cc1

| conformer | shape | energy above the lowest (kcal/mol) |
| --- | --- | --- |
| 1 | C4-C5-C6-C7 114°; C5-C6-C7-O8 102°; C6-C7-C9-C10 166°; C7-C9-C10-O11 63°; C9-C10-O11-H27 -61°; hydrogen bond O11-H···O8 2.06 Å | 0.00 |
| 2 | C4-C5-C6-C7 72°; C5-C6-C7-O8 -123°; C6-C7-C9-C10 166°; C7-C9-C10-O11 64°; C9-C10-O11-H27 -61°; hydrogen bond O11-H···O8 2.07 Å | 0.26 |
| 3 | C4-C5-C6-C7 105°; C5-C6-C7-O8 132°; C6-C7-C9-C10 179°; C7-C9-C10-O11 61°; C9-C10-O11-H27 -65°; hydrogen bond O11-H···O8 2.12 Å | 0.45 |
| 4 | C4-C5-C6-C7 -92°; C5-C6-C7-O8 -8°; C6-C7-C9-C10 170°; C7-C9-C10-O11 64°; C9-C10-O11-H27 -63°; hydrogen bond O11-H···O8 2.09 Å | 1.38 |
| 5 | C4-C5-C6-C7 -102°; C5-C6-C7-O8 -13°; C6-C7-C9-C10 167°; C7-C9-C10-O11 64°; C9-C10-O11-H27 -61°; hydrogen bond O11-H···O8 2.06 Å | 1.48 |

## CC(=O)Nc1ccnc(NC[C@H]2C[C@@H](S(=O)(=O)c3nnns3)C2)n1

| conformer | shape | energy above the lowest (kcal/mol) |
| --- | --- | --- |
| 1 | C1-C2-N4-C5 -180°; C2-N4-C5-C6 1°; N8-C9-N10-C11 167°; C9-N10-C11-C12 98°; N10-C11-C12-C13 -149°; hydrogen bond N4-H···O16 2.15 Å | 0.00 |
| 2 | C1-C2-N4-C5 -170°; C2-N4-C5-C6 -2°; N8-C9-N10-C11 -2°; C9-N10-C11-C12 96°; N10-C11-C12-C13 -57° | 1.00 |
| 3 | C1-C2-N4-C5 -180°; C2-N4-C5-C6 0°; N8-C9-N10-C11 2°; C9-N10-C11-C12 -93°; N10-C11-C12-C13 -56° | 2.06 |
| 4 | C1-C2-N4-C5 179°; C2-N4-C5-C6 0°; N8-C9-N10-C11 8°; C9-N10-C11-C12 74°; N10-C11-C12-C13 66° | 2.71 |
| 5 | C1-C2-N4-C5 178°; C2-N4-C5-C6 0°; N8-C9-N10-C11 -16°; C9-N10-C11-C12 158°; N10-C11-C12-C13 66° | 4.17 |

## CC(=O)Nc1ccnc(NC[C@H]2C[C@H](S(=O)(=O)c3nnns3)C2)n1

| conformer | shape | energy above the lowest (kcal/mol) |
| --- | --- | --- |
| 1 | C1-C2-N4-C5 -178°; C2-N4-C5-C6 0°; N8-C9-N10-C11 -13°; C9-N10-C11-C12 102°; N10-C11-C12-C13 -53° | 0.00 |
| 2 | C1-C2-N4-C5 -177°; C2-N4-C5-C6 0°; N8-C9-N10-C11 -6°; C9-N10-C11-C12 104°; N10-C11-C12-C13 -164° | 0.10 |
| 3 | C1-C2-N4-C5 178°; C2-N4-C5-C6 0°; N8-C9-N10-C11 4°; C9-N10-C11-C12 93°; N10-C11-C12-C13 -173° | 0.28 |
| 4 | C1-C2-N4-C5 -180°; C2-N4-C5-C6 -1°; N8-C9-N10-C11 165°; C9-N10-C11-C12 169°; N10-C11-C12-C13 -173° | 1.34 |
| 5 | C1-C2-N4-C5 -177°; C2-N4-C5-C6 -1°; N8-C9-N10-C11 166°; C9-N10-C11-C12 106°; N10-C11-C12-C13 -51° | 1.50 |

## CC(=O)[C@@H](c1cc(OC(=O)c2ncn[nH]2)ncc1C=O)[N+](=O)[O-]

| conformer | shape | energy above the lowest (kcal/mol) |
| --- | --- | --- |
| 1 | C1-C2-C4-C5 168°; C2-C4-C5-C6 108°; C6-C7-O8-C9 119°; C7-O8-C9-O10 -9°; O8-C9-C11-N12 -2° | 0.00 |
| 2 | C1-C2-C4-C5 168°; C2-C4-C5-C6 108°; C6-C7-O8-C9 -122°; C7-O8-C9-O10 10°; O8-C9-C11-N12 1° | 0.12 |
| 3 | C1-C2-C4-C5 167°; C2-C4-C5-C6 109°; C6-C7-O8-C9 -153°; C7-O8-C9-O10 -136°; O8-C9-C11-N12 7° | 0.64 |

## CC(=O)Oc1cccc(/C=C\CC=O)c1

| conformer | shape | energy above the lowest (kcal/mol) |
| --- | --- | --- |
| 1 | C1-C2-O4-C5 -178°; C2-O4-C5-C6 128°; C8-C9-C10-C11 -141°; C10-C11-C12-C13 143°; C11-C12-C13-O14 1° | 0.00 |
| 2 | C1-C2-O4-C5 173°; C2-O4-C5-C6 118°; C8-C9-C10-C11 -146°; C10-C11-C12-C13 -102°; C11-C12-C13-O14 113° | 0.16 |
| 3 | C1-C2-O4-C5 -177°; C2-O4-C5-C6 -84°; C8-C9-C10-C11 -146°; C10-C11-C12-C13 -102°; C11-C12-C13-O14 116° | 1.12 |
| 4 | C1-C2-O4-C5 180°; C2-O4-C5-C6 111°; C8-C9-C10-C11 -38°; C10-C11-C12-C13 103°; C11-C12-C13-O14 -117° | 1.20 |
| 5 | C1-C2-O4-C5 180°; C2-O4-C5-C6 62°; C8-C9-C10-C11 -37°; C10-C11-C12-C13 102°; C11-C12-C13-O14 -117° | 1.23 |